Geometry (computed, gas phase, Å, at the energy minimum)

40
C13H19N5O3
C -2.243 -2.027 -1.144
H 0.096 4.575 -0.095
H -0.891 1.509 2.372
H -0.660 -0.735 -1.850
O -0.529 2.409 2.384
C -0.239 2.685 1.051
C -2.500 -3.530 -1.077
C -0.763 -1.694 -1.337
H -2.512 -3.889 1.048
H -0.317 -2.444 -1.991
H -1.174 -2.373 1.542
C 0.076 -1.639 -0.044
O -1.057 0.007 1.285
H -0.968 4.709 1.386
N 4.702 0.837 -1.070
C -1.950 -4.209 0.164
H -2.798 -1.624 -1.992
C 0.966 1.983 0.516
N 0.895 0.616 0.245
C 4.460 2.838 -0.400
H -1.278 2.637 -0.913
H -2.060 -3.998 -1.961
C -1.390 2.930 0.121
H 1.124 -1.767 -0.325
H -2.373 2.801 0.546
N 3.297 2.188 -0.228
H 2.111 3.745 0.498
H 1.703 0.229 -0.225
H 4.617 3.869 -0.142
H 0.519 -2.856 1.674
C -0.306 -2.714 0.974
N 5.344 2.018 -0.920
N 3.480 0.922 -0.663
C -0.095 -0.269 0.584
C 2.083 2.690 0.285
C -0.546 4.081 0.617
H -3.574 -3.727 -1.113
H -2.631 -1.524 -0.254
H -2.052 -5.290 0.074
O -0.568 -3.967 0.380
SMILES: O=C(N/C(=C\n1cnnn1)C1(O)CC1)[C@@H]1CCCCOC1

32
C12H9N7O3S
O -0.738 0.412 1.267
C 0.890 -1.127 0.457
O 3.086 2.706 -0.323
H 3.710 3.408 -0.518
H -3.039 -3.051 -1.049
C 2.732 -2.667 0.563
S -2.823 6.136 -0.345
C -1.294 -2.074 -0.332
C 0.315 0.236 0.689
N 1.955 3.428 0.115
H -1.935 -5.256 -1.311
C -2.006 3.980 0.018
C 2.215 -1.364 0.731
H -1.785 -1.122 -0.204
O -0.087 3.127 0.970
N -3.943 4.922 -0.389
H 1.950 0.969 -0.300
C 0.078 -2.201 0.001
N -3.354 3.792 -0.167
C -0.042 -4.565 -0.630
C 1.015 2.610 0.389
H 2.860 -0.579 1.102
N 2.024 -3.684 0.137
H -1.723 2.087 0.648
H 0.469 -5.511 -0.734
N -1.533 5.202 -0.044
C -1.994 -3.158 -0.797
C -1.365 -4.414 -0.946
N -1.232 2.840 0.172
C 0.709 -3.464 -0.153
H 3.772 -2.862 0.796
N 1.112 1.242 0.187
SMILES: O=C(N/C(=N\O)ONc1nnsn1)c1ccnc2ccccc12

44
C15H21N7O
H 0.094 -0.808 -4.769
C 1.110 -0.740 -4.372
N -3.135 1.682 4.379
C 1.336 -1.837 -3.321
H -0.443 -3.017 -3.343
C 0.498 1.278 -2.805
H 2.676 0.651 2.520
H 1.161 -1.776 5.576
C 0.617 0.604 -1.430
H 2.427 0.732 -3.553
H 2.051 -1.482 -2.578
H -0.199 -0.963 -0.221
H 3.419 -0.464 4.710
N 0.180 0.234 1.699
H 1.814 -2.695 -3.797
N 2.095 0.075 3.100
H -1.285 -0.717 -3.064
C -0.962 -1.308 -2.208
N -1.773 0.953 0.652
H -2.648 1.427 0.825
C 1.389 0.688 -3.899
C -1.711 0.452 -0.657
H -4.052 1.745 4.782
C 0.063 -2.350 -2.641
H 1.332 1.347 -4.769
H -0.545 1.286 -3.130
H -1.840 2.544 5.841
C -1.657 1.197 3.010
H -1.857 -1.836 -1.872
N 0.270 -0.960 3.804
H 0.645 1.363 -0.648
C -0.525 -0.378 -1.081
H 0.780 2.327 -2.698
H 1.773 -0.926 -5.219
H 1.568 0.079 -1.351
C 1.297 -1.168 4.699
O -2.625 0.745 -1.399
C 0.786 -0.195 2.871
H 0.340 -2.968 -1.782
N -2.969 1.127 3.165
N -0.985 1.786 4.036
C -0.998 0.729 1.767
C 2.434 -0.532 4.290
C -1.949 2.069 4.882
SMILES: O=C(N/C(=N/c1ncc[nH]1)c1nc[nH]n1)C1CCCCCCC1

39
C13H18N4O4
H 3.687 -0.800 -0.309
O -2.595 3.830 -2.340
C 2.459 -2.487 -0.754
H 3.041 -2.805 -1.620
H 0.806 2.371 4.069
H -0.654 -3.682 0.242
H 1.039 -3.944 -1.420
H 0.896 -3.869 1.032
H -0.420 -2.230 2.191
C 1.736 -0.205 0.337
C 0.024 -1.926 1.240
H 0.307 1.655 1.190
C -3.825 4.216 -2.732
H -3.908 5.189 -3.182
H 0.867 -0.881 3.717
C -2.798 2.585 -1.804
N -1.702 1.895 -1.317
C 0.300 -3.183 0.422
H 2.307 0.630 0.751
C 1.047 -0.305 2.811
H 2.554 -0.524 -1.613
H 2.089 -1.752 1.761
C -4.112 2.296 -1.907
N 1.058 0.965 2.870
C 2.658 -0.974 -0.627
C -1.168 2.207 -0.100
C 1.266 -1.064 1.535
C 1.019 -2.980 -0.909
N -0.046 1.444 0.262
H -1.225 1.184 -1.861
C 0.571 0.430 -0.419
H -0.729 -1.309 0.743
H 0.458 -2.296 -1.547
H 2.910 -2.995 0.103
O 0.839 1.417 4.173
H -4.627 1.410 -1.585
O 0.231 0.073 -1.537
O -1.592 3.054 0.650
N -4.766 3.360 -2.516
SMILES: O=C(NC(=O)[C@@H]1CCCCC[C@@H]1/C=N/O)Nc1cnco1

39
C13H18N4O4
H -2.901 -1.592 -5.167
C 0.324 -0.575 3.830
C 2.228 0.348 0.969
H 0.388 -1.014 4.827
C -0.094 -0.794 -2.670
H 0.854 -1.152 -0.907
N -1.190 -0.168 -3.188
C -2.206 -0.807 -5.399
H 0.994 1.275 4.711
H -0.091 2.100 2.748
H 3.763 -1.963 -0.081
H -1.774 1.099 1.978
H -1.790 0.326 -2.537
C 0.870 1.606 2.608
C -1.109 0.575 -6.556
C 1.166 0.699 3.799
O -1.783 0.566 -0.688
O 0.740 -1.388 -3.312
H 3.091 0.975 1.186
H 0.702 1.701 0.505
C -0.283 -0.137 1.060
H 2.224 0.426 3.802
N -2.013 -0.336 -6.691
C -1.450 0.061 2.025
N 0.014 -0.721 -1.272
H 0.134 -1.135 1.198
H 1.615 2.404 2.569
C -0.781 -0.055 -0.374
C 0.860 0.904 1.242
C -1.148 -0.368 3.481
C -1.397 -0.132 -4.556
H -1.578 0.366 4.167
H -0.666 1.185 -7.322
H 0.759 -1.315 3.155
H -2.293 -0.518 1.650
O 3.765 -1.097 0.334
H -1.670 -1.305 3.680
O -0.679 0.775 -5.295
N 2.404 -0.818 0.491
SMILES: O=C(NC(=O)[C@@H]1CCCCC[C@H]1/C=N/O)Nc1cnco1

14
C3HN5O4S
H 0.107 -0.819 0.488
C 1.066 0.619 1.554
N -1.781 -1.630 -2.365
O 0.919 -1.682 2.181
C -0.100 0.985 -0.547
C -0.879 0.205 -1.561
N 0.336 0.168 0.500
N -1.083 -1.135 -1.393
N -1.395 0.771 -2.633
S -2.141 -0.414 -3.424
O 0.109 2.159 -0.639
O 2.004 -0.327 3.495
O 1.477 1.687 1.834
N 1.361 -0.587 2.510
SMILES: O=C(NC(=O)[N+](=O)[O-])c1nnsn1